Computed conformers of CN(C)CSc1ccc(SC[C@H]2CC[C@H](O)C2)cc1 (isolated molecules, atoms numbered as in the SMILES, hydrogens last, machine-learned potential, ±0.1 kcal/mol)

conformer	shape	ΔE (kcal/mol)
1	C1-N2-C4-S5 -65°; N2-C4-S5-C6 -90°; C4-S5-C6-C7 -58°; C8-C9-S10-C11 -85°; C9-S10-C11-C12 -69°	0.00
2	C1-N2-C4-S5 -64°; N2-C4-S5-C6 89°; C4-S5-C6-C7 -123°; C8-C9-S10-C11 -9°; C9-S10-C11-C12 -174°	0.19
3	C1-N2-C4-S5 172°; N2-C4-S5-C6 -79°; C4-S5-C6-C7 37°; C8-C9-S10-C11 -53°; C9-S10-C11-C12 -56°	0.83
4	C1-N2-C4-S5 -171°; N2-C4-S5-C6 79°; C4-S5-C6-C7 150°; C8-C9-S10-C11 -116°; C9-S10-C11-C12 58°	1.60
5	C1-N2-C4-S5 168°; N2-C4-S5-C6 -77°; C4-S5-C6-C7 -127°; C8-C9-S10-C11 -5°; C9-S10-C11-C12 -176°	1.75